Geometry and vibrations (computed, isolated molecules, Å, at the energy minimum)

**C#CCC(=O)/C=C/CC(N)=O, C8H9NO2**

Frequencies (harmonic, cm-1): 24, 34, 58, 79, 118, 135, 150, 191, 275, 306, 329, 390, 436, 506, 523, 548, 610, 649, 653, 658, 679, 803, 858, 888, 958, 964, 975, 1009, 1080, 1127, 1181, 1206, 1268, 1290, 1314, 1320, 1334, 1420, 1461, 1472, 1629, 1698, 1741, 1771, 2178, 3030, 3055, 3096, 3122, 3171, 3194, 3464, 3612, 3754
Zero-point energy: 96.9 kcal/mol
Entropy at 298.15 K (vibrations below 60 cm^-1 counted as 60): 465.3 J/(mol K)
Rotational constants (GHz): 1.846, 0.522, 0.450

20
C#CCC(=O)/C=C/CC(N)=O C8H9NO2
H 1.1846 -3.0599 -3.2367
C -0.4621 1.2630 -0.3277
H -1.0198 1.6671 -1.1639
C 0.5393 -1.9450 -1.6617
C -0.0306 2.2703 0.6597
C -0.1888 -0.0417 -0.2366
H 1.6231 1.2441 1.5818
C -0.6186 -1.0476 -1.2509
H -0.2692 -2.1745 -3.5535
O -0.2727 3.4471 0.4879
C -0.7516 0.3739 3.5509
H 1.0973 2.7263 2.3894
H -1.3534 -0.1998 4.2108
H -1.3716 -1.7081 -0.8102
H -1.0731 -0.5638 -2.1152
N 0.4623 -2.4378 -2.9237
H 0.3717 -0.4358 0.6009
C 0.7511 1.8219 1.8940
C -0.0629 1.0253 2.8077
O 1.4449 -2.2249 -0.9030

**c1cncc(CC[C@@H]2CC[C@@H]3CCCC[C@@H]4CCSC[C@@]43C2)c1, C21H31NS**

Frequencies (harmonic, cm-1): 16, 18, 32, 57, 68, 98, 107, 132, 157, 169, 202, 222, 234, 247, 267, 289, 295, 320, 324, 341, 361, 381, 406, 421, 431, 450, 462, 500, 510, 523, 550, 570, 619, 642, 674, 695, 724, 730, 761, 770, 772, 805, 810, 827, 835, 848, 855, 894, 909, 919, 930, 944, 946, 957, 963, 977, 980, 986, 1002, 1012, 1023, 1042, 1047, 1058, 1061, 1077, 1094, 1099, 1115, 1120, 1123, 1136, 1144, 1146, 1161, 1172, 1183, 1205, 1214, 1226, 1229, 1246, 1252, 1257, 1264, 1270, 1276, 1287, 1294, 1307, 1312, 1321, 1325, 1331, 1334, 1348, 1351, 1371, 1372, 1373, 1378, 1382, 1389, 1394, 1396, 1400, 1405, 1412, 1417, 1459, 1462, 1477, 1485, 1486, 1489, 1493, 1497, 1501, 1505, 1510, 1514, 1514, 1518, 1622, 1641, 2988, 2996, 3002, 3017, 3020, 3023, 3024, 3026, 3028, 3029, 3033, 3037, 3042, 3046, 3054, 3055, 3058, 3062, 3067, 3074, 3077, 3080, 3083, 3086, 3093, 3107, 3119, 3148, 3169, 3176, 3204
Zero-point energy: 304.9 kcal/mol
Entropy at 298.15 K (vibrations below 60 cm^-1 counted as 60): 619.5 J/(mol K)
Rotational constants (GHz): 0.479, 0.115, 0.103

54
c1cncc(CC[C@@H]2CC[C@@H]3CCCC[C@@H]4CCSC[C@@]43C2)c1 C21H31NS
C 1.9348 0.8417 0.9586
N -4.7147 -4.7652 1.3158
C 2.5796 2.5590 -1.5360
H -5.1992 -4.2550 -1.9726
H -0.8935 -2.7340 -0.3738
H -3.4961 -3.6640 2.5499
H 2.1037 0.5186 -1.8274
H 2.6756 2.9039 -2.5685
H 2.0015 -0.0725 2.8889
H 4.7225 2.7582 -1.5030
H 4.8396 1.3588 0.7633
H 4.1465 1.1160 -1.4275
C 0.4995 1.6532 -2.6294
H 1.0263 1.8129 -3.5741
C -5.1724 -4.9126 0.0707
H -5.8756 -5.7200 -0.0859
H -0.1243 0.7675 -2.7566
H 0.5104 -0.7761 -1.2469
C -3.3972 -2.8890 0.5502
C 0.1067 -0.2587 -0.3725
H -0.8919 0.1035 2.1152
C -3.8501 -3.7714 1.5301
H -3.5729 -2.4072 -1.5368
H 2.2296 3.4241 -0.9676
C 1.5502 1.4175 -1.5324
H -0.9266 -0.0106 -0.6203
C 1.2468 0.4261 2.2771
H 1.0856 -1.7682 0.7938
H -0.0465 -1.1765 2.9540
H -0.5423 1.9810 1.2038
C 0.8907 1.0709 -0.1696
C -3.8895 -3.0681 -0.7392
C 0.0280 -0.4854 2.1114
C 3.9606 2.1234 -1.0483
H 3.1688 1.9069 2.3388
H 2.5601 0.0041 0.6256
H -2.5939 -0.9404 0.2639
H 2.3047 2.9502 1.2596
C 4.1447 2.1497 0.4725
C -2.3902 -1.8233 0.8729
C -0.9582 -2.3141 0.6347
H 0.1715 3.7650 -2.2455
C -0.4044 2.8453 -2.3594
H 0.9663 1.3282 2.8265
C 2.8669 2.0157 1.2938
H -0.7611 -3.1390 1.3250
C -4.7923 -4.0926 -0.9850
H 4.6203 3.0892 0.7617
C -0.0549 2.2126 0.2581
H 0.5055 3.1348 0.4068
S -1.4078 2.5818 -0.8824
H -2.5065 -1.5246 1.9156
C 0.1236 -1.2445 0.7993
H -1.1089 2.9936 -3.1766

**c1cncc(CC[C@@H]2CC[C@@H]3CCCC[C@@H]4CCSC[C@]43C2)c1, C21H31NS**

Frequencies (harmonic, cm-1): 15, 23, 34, 62, 84, 99, 109, 155, 164, 178, 198, 236, 248, 260, 279, 307, 317, 322, 335, 355, 378, 398, 406, 414, 445, 453, 472, 475, 503, 524, 531, 564, 599, 635, 639, 705, 726, 737, 747, 775, 787, 797, 810, 821, 833, 847, 854, 894, 906, 927, 941, 945, 949, 961, 966, 973, 983, 1003, 1009, 1012, 1034, 1037, 1045, 1054, 1062, 1079, 1087, 1093, 1113, 1115, 1125, 1135, 1139, 1143, 1152, 1166, 1184, 1204, 1208, 1218, 1232, 1242, 1246, 1248, 1254, 1261, 1275, 1286, 1293, 1301, 1318, 1321, 1326, 1328, 1335, 1347, 1360, 1369, 1371, 1373, 1381, 1384, 1389, 1390, 1394, 1397, 1405, 1410, 1418, 1458, 1466, 1473, 1474, 1485, 1487, 1490, 1493, 1496, 1499, 1509, 1512, 1515, 1517, 1620, 1641, 2972, 2986, 3005, 3012, 3018, 3018, 3022, 3025, 3028, 3029, 3031, 3034, 3037, 3039, 3045, 3055, 3058, 3065, 3068, 3071, 3076, 3077, 3084, 3086, 3101, 3104, 3132, 3149, 3172, 3177, 3206
Zero-point energy: 304.9 kcal/mol
Entropy at 298.15 K (vibrations below 60 cm^-1 counted as 60): 610.9 J/(mol K)
Rotational constants (GHz): 0.413, 0.152, 0.129

54
c1cncc(CC[C@@H]2CC[C@@H]3CCCC[C@@H]4CCSC[C@]43C2)c1 C21H31NS
H -4.5556 0.1842 4.7121
C 1.0740 0.7238 -0.2531
H -3.4801 -2.1672 -0.4020
S 1.5074 0.7626 2.5555
C -1.6911 -0.0653 -1.0801
C -1.3867 -2.2727 0.1407
C 3.2038 0.9025 -3.0099
C -2.8721 -2.5013 0.4399
C -1.2200 1.3824 -1.1536
N -4.7336 -0.0957 2.6839
H 3.8238 0.3815 2.7876
C 0.5339 -0.7107 -0.1576
H 4.0951 1.5265 -2.9130
C -0.9767 -0.8066 0.0433
H -1.2385 -0.3268 0.9925
C 0.8097 1.4896 1.0632
H 0.7745 -1.2552 -1.0745
C 1.9889 1.7949 -3.2679
C -2.7925 -2.0844 2.9367
C 0.2996 1.5120 -1.3502
H 4.0410 -0.4491 -1.5906
H -0.2541 1.5789 1.2655
C 0.6574 1.1967 -2.8125
H -2.0381 -2.8537 3.0410
C -3.3312 -1.7939 1.6846
C 2.6144 0.7348 -0.4972
H 1.9421 2.0235 -4.3336
C 3.4225 0.1551 0.6760
H 2.1178 2.7548 -2.7621
H 2.9018 1.7922 -0.5839
C 3.2211 0.8489 2.0104
H 2.3976 -0.8124 -2.0000
H 3.2047 -0.9100 0.7830
H -3.0487 -3.5743 0.5437
H -2.7724 -0.0843 -0.9316
H -0.1378 1.6266 -3.4257
H -2.8288 -1.5733 5.0280
H -1.7195 1.8992 -1.9753
C 3.0703 0.0148 -1.7782
H 0.5513 2.5705 -1.2091
H 4.4803 0.2320 0.4092
H -1.5328 1.8952 -0.2424
H -1.4914 -0.5782 -2.0275
H -4.7473 -0.5356 0.6770
H -1.1328 -2.7804 -0.7949
C -4.2973 -0.7916 1.6302
H -0.7886 -2.7478 0.9236
H 3.5133 1.8997 1.9441
H 1.0331 -1.2320 0.6604
H 0.6343 0.1217 -3.0070
H 3.3734 0.2589 -3.8759
C -4.1965 -0.3908 3.8684
C -3.2291 -1.3746 4.0444
H 1.2059 2.5043 0.9646

**c1cncc(CC[C@@H]2CC[C@@H]3CCCC[C@H]4CCSC[C@@]43C2)c1, C21H31NS**

Frequencies (harmonic, cm-1): 15, 26, 34, 64, 86, 91, 138, 157, 171, 188, 189, 210, 252, 277, 289, 293, 314, 325, 341, 353, 368, 406, 409, 415, 439, 464, 469, 501, 509, 540, 548, 578, 590, 636, 653, 695, 704, 728, 763, 770, 792, 797, 814, 820, 829, 850, 857, 886, 896, 911, 927, 947, 951, 959, 972, 980, 999, 1004, 1004, 1006, 1026, 1040, 1045, 1049, 1062, 1077, 1092, 1100, 1106, 1113, 1120, 1126, 1137, 1143, 1157, 1162, 1178, 1198, 1213, 1219, 1235, 1243, 1246, 1252, 1254, 1262, 1274, 1278, 1288, 1298, 1320, 1328, 1328, 1334, 1340, 1358, 1362, 1367, 1371, 1373, 1380, 1380, 1382, 1385, 1400, 1404, 1412, 1412, 1419, 1458, 1471, 1476, 1479, 1489, 1492, 1492, 1494, 1499, 1501, 1508, 1515, 1518, 1523, 1620, 1641, 3005, 3010, 3013, 3017, 3022, 3023, 3027, 3029, 3030, 3032, 3033, 3035, 3042, 3045, 3046, 3057, 3060, 3061, 3070, 3074, 3080, 3082, 3083, 3089, 3097, 3103, 3141, 3149, 3170, 3175, 3204
Zero-point energy: 305.3 kcal/mol
Entropy at 298.15 K (vibrations below 60 cm^-1 counted as 60): 608.8 J/(mol K)
Rotational constants (GHz): 0.415, 0.140, 0.127

54
c1cncc(CC[C@@H]2CC[C@@H]3CCCC[C@H]4CCSC[C@@]43C2)c1 C21H31NS
H 2.6165 2.1111 2.8038
C 1.1113 2.2983 0.4626
H 0.4326 1.3756 -2.0350
H -5.9676 -2.8745 2.1329
H -0.6831 0.2241 1.1916
H -0.1518 -2.0313 1.3335
C -0.4453 0.2936 0.1309
C 0.4665 3.3686 -0.4229
H -1.1351 1.0257 -0.3007
H 2.1854 2.5104 0.4704
C -2.4534 -3.3608 0.7232
H 3.0167 0.4477 0.5607
H 3.2006 3.3108 -1.0256
C -1.0949 -3.5220 0.1009
C 2.5489 1.4960 -2.0483
C 2.5870 3.0310 -1.8825
C -3.8828 -3.0788 2.6291
C 1.2595 0.8145 -1.5853
C 0.6795 2.4383 1.9250
H -0.9640 -0.4761 -2.5713
H -0.3511 2.1115 2.0685
C 1.2081 3.6759 -1.7504
H 0.5961 3.3726 -2.6015
S 1.7146 -0.0845 2.4930
H -4.0407 -2.9954 3.6947
H 1.3259 4.7564 -1.8426
C 1.6136 1.6820 2.8599
C -0.3000 -1.1091 -1.9752
H -3.5297 -3.3590 -1.1328
C -0.2166 -2.2764 0.2710
C -4.9626 -3.0120 1.7550
C -0.7507 -1.0695 -0.5140
H 1.8482 -1.2756 -1.6925
C -3.6073 -3.2808 -0.0537
H 0.7170 3.4966 2.1977
H -0.5910 -4.3769 0.5564
N -4.8406 -3.1118 0.4308
H 0.4317 4.2860 0.1683
H 3.0862 3.4626 -2.7513
H 2.0654 -1.0160 0.3832
C 2.0243 0.0185 0.7121
H 1.3706 -0.5755 -3.2190
C 0.9803 0.8424 -0.0628
H 1.2805 1.7469 3.8950
H 2.6508 1.2667 -3.1116
H -0.5749 3.1111 -0.6277
H -1.2102 -3.7541 -0.9602
H 0.7944 -2.5303 -0.0542
C 1.1257 -0.5977 -2.1549
H -1.7502 -3.3144 2.7564
H -1.8416 -1.1554 -0.4988
H 3.4173 1.0425 -1.5646
C -2.6123 -3.2565 2.1037
H -0.3979 -2.1231 -2.3710